Relaxed molecules: computed positions (Å); atoms in no particular order

21
C10H9NO
C 1.859 -2.441 0.393
H -1.833 2.778 -2.961
H 2.205 -3.448 0.222
C 2.751 -1.417 -0.080
C -1.649 2.603 -1.917
C -1.005 1.347 -0.247
H -0.281 -0.987 -1.385
C -1.363 2.551 0.286
C -0.169 -0.968 -0.308
C -1.782 3.369 -0.807
H 0.913 -2.999 2.320
H 1.213 -1.212 2.110
H -1.325 2.814 1.328
H -0.406 0.180 1.441
C 1.052 -2.171 1.644
C 0.356 -2.197 0.326
H -2.130 4.385 -0.774
H -0.197 -3.100 0.102
O -1.177 1.369 -1.598
N 3.472 -0.594 -0.459
C -0.503 0.141 0.363

Bonds of each atom but hydrogen, with their lengths:
C1: H3 1.078, C4 1.438, C15 1.513, C16 1.524
C4: C1 1.438, N20 1.158
C5: H2 1.074, C10 1.355, O19 1.359
C6: C8 1.365, O19 1.362, C21 1.442
C8: C6 1.365, C10 1.428, H13 1.075
C9: H7 1.083, C16 1.479, C21 1.339
C10: C5 1.355, C8 1.428, H17 1.074
C15: C1 1.513, H11 1.078, H12 1.078, C16 1.491
C16: C1 1.524, C9 1.479, C15 1.491, H18 1.082
O19: C5 1.359, C6 1.362
N20: C4 1.158
C21: C6 1.442, C9 1.339, H14 1.083

Double bond: C9=C21
Triple bond: C4#N20
Aromatic bonds: C5:C10, C5:O19, C6:C8, C6:O19, C8:C10

SMILES: N#C[C@H]1C[C@H]1/C=C/c1ccco1

Atoms in the order of the SMILES: N20, C4, C1, C15, C16, C9, C21, C6, C8, C10, C5, O19

---

29
C13H13F3
F 2.680 -2.427 -0.200
H -1.505 4.041 -0.760
C -1.239 2.992 -0.767
H -0.377 -0.761 -0.809
C -0.442 3.270 -3.144
F 0.855 -3.218 -1.028
C 0.899 -2.825 1.279
C -1.344 0.087 1.618
C -0.592 0.299 -0.774
H -0.501 2.670 -4.050
H -0.898 -1.386 3.021
H -2.225 0.360 2.187
H 2.693 -2.030 2.301
C 0.715 -1.353 1.559
C -1.109 0.867 0.394
H 1.298 -2.435 3.410
C 1.631 -2.184 2.415
C -0.387 1.072 -1.910
C -0.574 -0.894 2.110
H 1.203 -0.687 0.862
H -1.165 4.080 -3.221
H -1.877 2.677 1.253
H 0.073 -3.484 1.504
F 2.128 -4.478 0.164
C 1.644 -3.234 0.058
H 0.006 0.607 -2.805
C -1.448 2.223 0.368
C -0.695 2.432 -1.924
H 0.553 3.716 -3.108

Bonds of each atom but hydrogen, with their lengths:
F1: C25 1.338
C3: H2 1.082, C27 1.387, C28 1.396
C5: H10 1.088, H21 1.088, C28 1.502, H29 1.091
F6: C25 1.342
C7: C14 1.510, C17 1.496, H23 1.080, C25 1.488
C8: H12 1.084, C15 1.470, C19 1.341
C9: H4 1.082, C15 1.398, C18 1.389
C14: C7 1.510, C17 1.504, C19 1.475, H20 1.081
C15: C8 1.470, C9 1.398, C27 1.398
C17: C7 1.496, H13 1.079, C14 1.504, H16 1.079
C18: C9 1.389, H26 1.082, C28 1.395
C19: C8 1.341, H11 1.085, C14 1.475
F24: C25 1.339
C25: F1 1.338, F6 1.342, C7 1.488, F24 1.339
C27: C3 1.387, C15 1.398, H22 1.083
C28: C3 1.396, C5 1.502, C18 1.395

Double bond: C8=C19
Aromatic bonds: C3:C27, C3:C28, C9:C15, C9:C18, C15:C27, C18:C28

SMILES: Cc1ccc(/C=C\[C@H]2C[C@@H]2C(F)(F)F)cc1

Atoms in the order of the SMILES: C5, C28, C3, C27, C15, C8, C19, C14, C17, C7, C25, F6, F24, F1, C9, C18